Calculated positions (Å), a molecule relaxed and distorted. Atoms in the order of the SMILES, hydrogens last

CO[C@](O)(C[C@@H]1CO1)SC

Relaxed:
atom,x (Å),y (Å),z (Å)
C1,0.574,-2.325,-0.826
O2,-0.002,-1.030,-0.706
C3,0.570,-0.215,0.275
O4,0.670,-0.848,1.513
C5,-0.317,1.024,0.351
C6,-1.747,0.659,0.638
C7,-2.501,1.326,1.696
O8,-1.967,0.014,1.912
S9,2.311,0.222,-0.098
C10,2.143,0.671,-1.833
H11,0.049,-2.806,-1.646
H12,1.638,-2.257,-1.051
H13,0.439,-2.896,0.090
H14,-0.177,-0.731,1.967
H15,-0.271,1.560,-0.598
H16,0.079,1.669,1.133
H17,-2.295,0.191,-0.168
H18,-2.022,2.110,2.267
H19,-3.580,1.361,1.645
H20,3.144,0.907,-2.185
H21,1.514,1.548,-1.966
H22,1.745,-0.159,-2.411

1.111 eV higher:
atom,x (Å),y (Å),z (Å)
C1,0.575,-2.325,-0.839
O2,-0.004,-1.058,-0.637
C3,0.574,-0.164,0.306
O4,0.719,-0.874,1.494
C5,-0.347,1.018,0.289
C6,-1.790,0.693,0.551
C7,-2.506,1.265,1.593
O8,-2.035,0.002,1.937
S9,2.289,0.219,-0.075
C10,2.135,0.654,-1.861
H11,0.043,-2.797,-1.660
H12,1.646,-2.278,-1.024
H13,0.457,-2.915,0.080
H14,-0.100,-0.724,1.954
H15,-0.314,1.515,-0.587
H16,0.082,1.624,1.100
H17,-2.276,0.184,-0.211
H18,-2.025,2.078,2.253
H19,-3.577,1.316,1.750
H20,3.176,0.988,-2.226
H21,1.475,1.582,-1.983
H22,1.693,-0.113,-2.391